Calculated bond lengths and angles (isolated molecules, atoms numbered as in the SMILES, hydrogens last):

**Brc1ncccc1Cc1ccccc1**

bond,length (Å)
Br1-C2,1.901
C2:N3,1.315
N3:C4,1.339
C4:C5,1.384
C5:C6,1.391
C6:C7,1.391
C7-C8,1.511
C8-C9,1.503
C9:C10,1.394
C10:C11,1.391
C11:C12,1.391
C12:C13,1.391
C13:C14,1.391
C7:C2,1.402
C14:C9,1.394
C4-H15,1.081
C5-H16,1.080
C6-H17,1.081
C8-H18,1.092
C8-H19,1.092
C10-H20,1.083
C11-H21,1.081
C12-H22,1.081
C13-H23,1.081
C14-H24,1.083

angle,value (degrees)
Br1-C2-N3,115.1
Br1-C2-C7,118.9
N3-C2-C7,125.9
C2-N3-C4,117.3
N3-C4-C5,122.7
C4-C5-C6,118.6
C5-C6-C7,120.2
C6-C7-C8,123.0
C6-C7-C2,115.3
C8-C7-C2,121.7
C7-C8-C9,114.0
C8-C9-C10,120.6
C8-C9-C14,120.7
C10-C9-C14,118.8

**C#Cc1cccnc1-c1ccccc1**

bond,length (Å)
C1#C2,1.207
C2-C3,1.430
C3:C4,1.397
C4:C5,1.383
C5:C6,1.389
C6:N7,1.331
N7:C8,1.340
C8-C9,1.481
C9:C10,1.395
C10:C11,1.390
C11:C12,1.390
C12:C13,1.392
C13:C14,1.388
C8:C3,1.410
C14:C9,1.397
C1-H15,1.062
C4-H16,1.080
C5-H17,1.080
C6-H18,1.082
C10-H19,1.080
C11-H20,1.081
C12-H21,1.081
C13-H22,1.081
C14-H23,1.080

angle,value (degrees)
C1-C2-C3,176.5
C2-C3-C4,118.4
C2-C3-C8,123.2
C4-C3-C8,118.3
C3-C4-C5,119.6
C4-C5-C6,118.0
C5-C6-N7,123.6
C6-N7-C8,119.0
N7-C8-C9,115.4
N7-C8-C3,121.6
C9-C8-C3,123.0
C8-C9-C10,121.8
C8-C9-C14,119.0
C10-C9-C14,119.2

**C#Cc1cccnc1C**

bond,length (Å)
C1#C2,1.207
C2-C3,1.428
C3:C4,1.393
C4:C5,1.386
C5:C6,1.387
C6:N7,1.336
N7:C8,1.335
C8-C9,1.497
C8:C3,1.409
C1-H10,1.062
C4-H11,1.081
C5-H12,1.080
C6-H13,1.082
C9-H14,1.085
C9-H15,1.090
C9-H16,1.090

angle,value (degrees)
C1-C2-C3,179.6
C2-C3-C4,120.8
C2-C3-C8,120.4
C4-C3-C8,118.8
C3-C4-C5,118.9
C4-C5-C6,118.2
C5-C6-N7,123.7
C6-N7-C8,118.4
N7-C8-C9,117.3
N7-C8-C3,121.9
C9-C8-C3,120.7

**C#Cc1cccnc1C(F)(F)F**

bond,length (Å)
C1#C2,1.206
C2-C3,1.427
C3:C4,1.396
C4:C5,1.385
C5:C6,1.388
C6:N7,1.334
N7:C8,1.325
C8-C9,1.518
C9-F10,1.323
C9-F11,1.339
C9-F12,1.338
C8:C3,1.403
C1-H13,1.062
C4-H14,1.080
C5-H15,1.080
C6-H16,1.081

angle,value (degrees)
C1-C2-C3,178.6
C2-C3-C4,120.0
C2-C3-C8,123.0
C4-C3-C8,117.0
C3-C4-C5,119.4
C4-C5-C6,118.6
C5-C6-N7,123.2
C6-N7-C8,117.9
N7-C8-C9,115.9
N7-C8-C3,124.0
C9-C8-C3,120.1
C8-C9-F10,112.2
C8-C9-F11,110.8
C8-C9-F12,110.9

**C#Cc1cccnc1F**

bond,length (Å)
C1#C2,1.206
C2-C3,1.425
C3:C4,1.393
C4:C5,1.389
C5:C6,1.385
C6:N7,1.340
N7:C8,1.305
C8-F9,1.328
C8:C3,1.401
C1-H10,1.062
C4-H11,1.080
C5-H12,1.079
C6-H13,1.081

angle,value (degrees)
C1-C2-C3,179.3
C2-C3-C4,122.4
C2-C3-C8,121.7
C4-C3-C8,116.0
C3-C4-C5,119.5
C4-C5-C6,118.5
C5-C6-N7,123.2
C6-N7-C8,117.0
N7-C8-F9,116.2
N7-C8-C3,125.9
F9-C8-C3,117.9

**C#Cc1cccnc1O**

bond,length (Å)
C1#C2,1.206
C2-C3,1.425
C3:C4,1.390
C4:C5,1.390
C5:C6,1.384
C6:N7,1.339
N7:C8,1.320
C8-O9,1.343
C8:C3,1.407
C1-H10,1.061
C4-H11,1.080
C5-H12,1.079
C6-H13,1.081
O9-H14,0.964

angle,value (degrees)
C1-C2-C3,179.3
C2-C3-C4,122.0
C2-C3-C8,121.2
C4-C3-C8,116.7
C3-C4-C5,119.8
C4-C5-C6,118.2
C5-C6-N7,123.3
C6-N7-C8,117.8
N7-C8-O9,117.6
N7-C8-C3,124.1
O9-C8-C3,118.3